## Reaction enthalpies from bond strengths (calculated, gas phase, 298.15 K, bond dissociation enthalpies in kcal/mol, ±0.6 kcal/mol)

CN(C)c1cc(CN)[nH]n1 + CCl -> C + CN(C)c1cc(C(N)Cl)[nH]n1; broken H-C in CN(C)c1cc(CN)[nH]n1 83.4, C-Cl in CCl 83.6; formed H-C in C 104.7, C-Cl in CN(C)c1cc(C(N)Cl)[nH]n1 71.9; ΔH 167.0 - 176.6 = -9.6 kcal/mol

CN(C)c1cc(Cc2ccccc2)[nH]n1 + Cl -> ClCc1ccccc1 + CN(C)c1cc[nH]n1; broken C-C in CN(C)c1cc(Cc2ccccc2)[nH]n1 98.3, Cl-H in Cl 103.0; formed C-Cl in ClCc1ccccc1 71.6, C-H in CN(C)c1cc[nH]n1 118.9; ΔH 201.3 - 190.5 = 10.8 kcal/mol

COC(=O)c1cc(Br)[nH]n1 + [H][H] -> COC=O + Brc1ccn[nH]1; broken C-C in COC(=O)c1cc(Br)[nH]n1 110.2, H-H in [H][H] 104.1; formed C-H in COC=O 99.4, C-H in Brc1ccn[nH]1 117.2; ΔH 214.3 - 216.6 = -2.3 kcal/mol

COC(=O)c1cc(C(=O)O)[nH]n1 + ClCl -> O=C(O)c1cc(Cl)n[nH]1 + COC(=O)Cl; broken C-C in COC(=O)c1cc(C(=O)O)[nH]n1 110.9, Cl-Cl in ClCl 57.8; formed C-Cl in O=C(O)c1cc(Cl)n[nH]1 99.7, C-Cl in COC(=O)Cl 86.0; ΔH 168.7 - 185.7 = -17.0 kcal/mol